**Calculated geometry and vibrations (gas phase, Å, at the energy minimum)**

CS[C@H]1CCC[C@H](CO)O1, C7H14O2S:

24
CS[C@H]1CCC[C@H](CO)O1 C7H14O2S
C -2.0086 -2.2064 -0.5672
S -0.7342 -1.4804 -1.6111
C 0.5352 -1.2188 -0.3302
C 1.7674 -0.5843 -0.9611
C 1.5199 0.8803 -1.3077
C 0.9816 1.6167 -0.0851
C -0.2382 0.9011 0.4638
C -0.7351 1.4880 1.7641
O -1.8501 0.7794 2.2662
O 0.0709 -0.4626 0.7690
H -2.8174 -2.5189 -1.2226
H -1.6198 -3.0758 -0.0405
H -2.3841 -1.4761 0.1450
H 0.7711 -2.1959 0.0893
H 2.5770 -0.6540 -0.2313
H 2.0614 -1.1569 -1.8408
H 0.7962 0.9495 -2.1222
H 2.4440 1.3410 -1.6563
H 0.7165 2.6450 -0.3362
H 1.7474 1.6503 0.6948
H -1.0470 0.9151 -0.2746
H -1.0571 2.5153 1.6026
H 0.0851 1.4913 2.4896
H -1.5823 -0.1428 2.3029

Harmonic vibrations (cm^-1): 57, 84, 122, 144, 165, 191, 218, 258, 340, 356, 395, 425, 466, 512, 532, 614, 736, 752, 818, 867, 875, 934, 950, 969, 982, 998, 1060, 1077, 1092, 1116, 1126, 1148, 1196, 1226, 1249, 1280, 1299, 1320, 1355, 1367, 1376, 1382, 1394, 1399, 1407, 1448, 1474, 1479, 1487, 1492, 1502, 1507, 3010, 3021, 3032, 3040, 3045, 3045, 3078, 3083, 3093, 3101, 3108, 3135, 3150, 3817
Zero-point energy: 5.690 eV
Entropy at 298.15 K (vibrations below 60 cm^-1 counted as 60): 429.9 J/(mol K)
Rotational constants (GHz): 1.360, 1.038, 0.675

CS[C@H]1CCC[C@H](N(C)C)O1, C8H17NOS:

28
CS[C@H]1CCC[C@H](N(C)C)O1 C8H17NOS
C -0.1959 -2.6489 1.8350
S 0.6502 -1.1406 2.3357
C -0.5258 0.0605 1.6210
C -0.0833 1.4737 1.9772
C 1.1228 1.8986 1.1480
C 0.8266 1.6882 -0.3336
C 0.4416 0.2408 -0.5731
N 0.1684 -0.0747 -1.9400
C 0.0497 -1.5084 -2.1533
C -0.9784 0.6169 -2.5105
O -0.7079 -0.0994 0.2340
H 0.3724 -3.4831 2.2380
H -1.2051 -2.6741 2.2418
H -0.2344 -2.7246 0.7514
H -1.4989 -0.1619 2.0584
H -0.9224 2.1392 1.7623
H 0.1241 1.5326 3.0458
H 1.3619 2.9435 1.3446
H 1.9963 1.3088 1.4350
H 1.6925 1.9259 -0.9511
H 0.0056 2.3419 -0.6323
H 1.2689 -0.4000 -0.2517
H 0.9205 -2.0111 -1.7352
H -0.8537 -1.9297 -1.6953
H 0.0192 -1.7085 -3.2234
H -1.9244 0.3138 -2.0481
H -1.0235 0.3882 -3.5740
H -0.8671 1.6926 -2.4064

Harmonic vibrations (cm^-1): 66, 71, 83, 127, 150, 168, 196, 222, 251, 260, 299, 328, 394, 403, 436, 492, 513, 569, 624, 726, 748, 838, 865, 874, 912, 948, 967, 980, 998, 1029, 1072, 1078, 1096, 1114, 1122, 1150, 1177, 1195, 1219, 1258, 1286, 1297, 1334, 1351, 1357, 1374, 1375, 1378, 1392, 1437, 1446, 1472, 1475, 1482, 1488, 1489, 1494, 1505, 1507, 1512, 1528, 2984, 2997, 3025, 3038, 3042, 3046, 3051, 3070, 3078, 3090, 3091, 3098, 3108, 3120, 3135, 3140, 3151
Zero-point energy: 6.773 eV
Entropy at 298.15 K (vibrations below 60 cm^-1 counted as 60): 461.0 J/(mol K)
Rotational constants (GHz): 1.295, 0.788, 0.568

CS[C@H]1CCC[C@@H]([N+](=O)[O-])O1, C6H11NO3S:

22
CS[C@H]1CCC[C@@H]([N+](=O)[O-])O1 C6H11NO3S
C -3.2887 0.2077 0.5713
S -2.4755 -0.3214 -0.9459
C -0.8198 -0.5474 -0.3104
C 0.0902 -1.0871 -1.4003
C 1.5235 -1.1773 -0.8837
C 1.9627 0.1563 -0.2873
C 0.9225 0.5826 0.7304
N 1.3085 1.9273 1.2901
O 2.2238 1.8960 2.1016
O 0.7421 2.9207 0.8870
O -0.3412 0.7139 0.1671
H -2.8170 1.1092 0.9507
H -3.2625 -0.5811 1.3202
H -4.3230 0.4213 0.3147
H -0.8552 -1.2444 0.5372
H 0.0367 -0.4104 -2.2551
H -0.2698 -2.0650 -1.7185
H 2.1989 -1.4708 -1.6856
H 1.5838 -1.9526 -0.1154
H 2.9357 0.0811 0.1945
H 2.0094 0.9247 -1.0610
H 0.9148 -0.0830 1.5983

Harmonic vibrations (cm^-1): 27, 68, 110, 111, 138, 163, 216, 271, 307, 340, 353, 403, 464, 517, 575, 685, 739, 765, 820, 868, 883, 912, 936, 969, 982, 994, 1028, 1064, 1098, 1144, 1164, 1197, 1231, 1278, 1297, 1321, 1339, 1355, 1379, 1385, 1387, 1397, 1415, 1475, 1482, 1491, 1495, 1504, 1627, 2982, 3034, 3042, 3051, 3052, 3059, 3100, 3110, 3125, 3143, 3160
Zero-point energy: 4.837 eV
Entropy at 298.15 K (vibrations below 60 cm^-1 counted as 60): 441.7 J/(mol K)
Rotational constants (GHz): 1.484, 0.658, 0.495

Cl[C@H]1CCC[C@@H](Cl)O1, C5H8Cl2O:

16
Cl[C@H]1CCC[C@@H](Cl)O1 C5H8Cl2O
Cl 0.1490 -0.6966 3.0867
C 0.1799 0.0277 1.4730
C 1.0145 -0.7945 0.5172
C 0.9317 -0.1716 -0.8739
C -0.5265 0.0186 -1.2838
C -1.2508 0.7766 -0.1938
Cl -2.9758 0.9303 -0.5567
O -1.1613 0.1071 1.0443
H 0.5894 1.0349 1.5950
H 2.0423 -0.8363 0.8740
H 0.6126 -1.8082 0.5095
H 1.4471 -0.7991 -1.5993
H 1.4409 0.7960 -0.8725
H -1.0209 -0.9457 -1.4060
H -0.6074 0.5656 -2.2220
H -0.8647 1.7951 -0.0919

Harmonic vibrations (cm^-1): 133, 136, 180, 275, 329, 363, 369, 477, 492, 528, 794, 816, 881, 885, 930, 968, 994, 1062, 1114, 1125, 1143, 1186, 1219, 1278, 1300, 1300, 1343, 1378, 1379, 1387, 1408, 1480, 1488, 1503, 3027, 3030, 3034, 3062, 3062, 3100, 3118, 3122
Zero-point energy: 3.484 eV
Entropy at 298.15 K (vibrations below 60 cm^-1 counted as 60): 366.1 J/(mol K)
Rotational constants (GHz): 2.287, 0.919, 0.682

Cl[C@H]1CCC[C@H](c2ccccc2)O1, C11H13ClO:

26
Cl[C@H]1CCC[C@H](c2ccccc2)O1 C11H13ClO
Cl -2.9880 -1.9826 0.7800
C -2.0001 -0.7002 1.6316
C -1.0289 -1.3731 2.5824
C 0.1118 -2.0400 1.8283
C 0.7244 -1.0423 0.8536
C -0.3509 -0.4664 -0.0588
C 0.1945 0.5816 -0.9846
C 0.3612 1.8979 -0.5586
C 0.9272 2.8419 -1.4071
C 1.3376 2.4787 -2.6857
C 1.1717 1.1674 -3.1157
C 0.5978 0.2255 -2.2686
O -1.3929 0.1394 0.7197
H -2.7404 -0.1030 2.1527
H -0.6317 -0.5853 3.2280
H -1.5706 -2.0801 3.2077
H 0.8615 -2.4026 2.5308
H -0.2675 -2.9046 1.2808
H 1.4955 -1.5087 0.2395
H 1.1908 -0.2156 1.3959
H -0.7971 -1.2731 -0.6482
H 0.0331 2.1813 0.4312
H 1.0464 3.8620 -1.0703
H 1.7781 3.2142 -3.3438
H 1.4802 0.8795 -4.1110
H 0.4561 -0.7921 -2.6099

Harmonic vibrations (cm^-1): 19, 64, 99, 142, 179, 269, 277, 311, 383, 387, 408, 465, 523, 536, 582, 627, 632, 710, 729, 768, 823, 859, 860, 889, 922, 926, 947, 989, 1000, 1006, 1020, 1050, 1062, 1079, 1098, 1111, 1155, 1173, 1196, 1198, 1223, 1247, 1285, 1296, 1317, 1340, 1354, 1377, 1383, 1385, 1404, 1411, 1476, 1486, 1489, 1502, 1535, 1635, 1657, 3028, 3038, 3038, 3050, 3092, 3101, 3113, 3139, 3170, 3182, 3192, 3202, 3209
Zero-point energy: 5.941 eV
Entropy at 298.15 K (vibrations below 60 cm^-1 counted as 60): 437.5 J/(mol K)
Rotational constants (GHz): 1.581, 0.378, 0.364

Cl[C@H]1CCCCO1, C5H9ClO:

16
Cl[C@H]1CCCCO1 C5H9ClO
Cl -0.1125 0.9841 2.4073
C -1.0059 0.0129 1.1378
C -1.0762 0.8228 -0.1435
C 0.2777 0.8840 -0.8379
C 0.8332 -0.5277 -0.9858
C 0.8626 -1.2096 0.3672
O -0.4316 -1.2297 0.9757
H -1.9839 -0.1521 1.5764
H -1.4619 1.8158 0.0795
H -1.7978 0.3162 -0.7895
H 0.1764 1.3669 -1.8091
H 0.9643 1.4888 -0.2428
H 0.2040 -1.1069 -1.6652
H 1.8418 -0.5118 -1.4007
H 1.5577 -0.6996 1.0389
H 1.1521 -2.2540 0.2918

Harmonic vibrations (cm^-1): 139, 201, 300, 361, 406, 460, 508, 583, 723, 836, 844, 897, 905, 935, 1035, 1068, 1074, 1116, 1165, 1212, 1230, 1287, 1299, 1321, 1366, 1384, 1394, 1401, 1426, 1478, 1489, 1500, 1516, 3037, 3039, 3042, 3050, 3091, 3101, 3112, 3128, 3140
Zero-point energy: 3.757 eV
Entropy at 298.15 K (vibrations below 60 cm^-1 counted as 60): 335.2 J/(mol K)
Rotational constants (GHz): 3.418, 1.837, 1.576